# Bond strengths, calculated (gas phase, 298.15 K, some bonds left out, machine-learned potential, ±0.02 eV)

## CCC1CCOCC1C(=O)N(CO)c1ccccc1

bond,radicals formed,bond dissociation enthalpy (eV)
C-H,CCC1CCOCC1C(=O)N(CO)c1[c]cccc1 + hydrogen atom ([H]),4.938
C-H,CCC1CCOCC1C(=O)N(CO)c1cc[c]cc1 + hydrogen atom ([H]),4.909
C-H,CCC1CCOCC1C(=O)N(CO)c1c[c]ccc1 + hydrogen atom ([H]),4.897
O-H,CCC1CCOCC1C(=O)N(C[O])c1ccccc1 + hydrogen atom ([H]),4.668
C-N,CCC1CCOCC1C(=O)[N]CO + phenyl radical ([c]1ccccc1),4.596
C-H,[CH2]CC1CCOCC1C(=O)N(CO)c1ccccc1 + hydrogen atom ([H]),4.382
C-H,CCC1[CH]COCC1C(=O)N(CO)c1ccccc1 + hydrogen atom ([H]),4.354
C-H,CC[C]1CCOCC1C(=O)N(CO)c1ccccc1 + hydrogen atom ([H]),4.306
C-H,C[CH]C1CCOCC1C(=O)N(CO)c1ccccc1 + hydrogen atom ([H]),4.286
C-H,CCC1CCO[CH]C1C(=O)N(CO)c1ccccc1 + hydrogen atom ([H]),4.225
C-H,CCC1CCOC[C]1C(=O)N(CO)c1ccccc1 + hydrogen atom ([H]),4.186
C-H,CCC1C[CH]OCC1C(=O)N(CO)c1ccccc1 + hydrogen atom ([H]),4.181
C-O,[CH2]N(C(=O)C1COCCC1CC)c1ccccc1 + hydroxyl radical ([OH]),4.043
C-H,CCC1CCOCC1C(=O)N([CH]O)c1ccccc1 + hydrogen atom ([H]),4.025
C-C,methyl radical ([CH3]) + [CH2]C1CCOCC1C(=O)N(CO)c1ccccc1,3.900
C-C,ethyl radical ([CH2]C) + O=C(C1[CH]CCOC1)N(CO)c1ccccc1,3.883
C-C,CCC1[CH]COCC1 + O=[C]N(CO)c1ccccc1,3.850
C-N,CCC1CCOCC1[C]=O + OC[N]c1ccccc1,3.683
C-N,CCC1CCOCC1C(=O)[N]c1ccccc1 + [CH2]O,3.554

## CC(=O)NC1CCN(S(C)(=O)=O)C1

bond,radicals formed,bond dissociation enthalpy (eV)
C-H,[CH2]S(=O)(=O)N1CCC(NC(C)=O)C1 + hydrogen atom ([H]),4.495
C-H,[CH2]C(=O)NC1CCN(S(C)(=O)=O)C1 + hydrogen atom ([H]),4.269
C-H,CC(=O)NC1[CH]CN(S(C)(=O)=O)C1 + hydrogen atom ([H]),4.267
C-N,acetyl radical (C[C]=O) + CS(=O)(=O)N1CCC([NH])C1,4.255
C-N,CC([NH])=O + CS(=O)(=O)N1C[CH]CC1,4.144
C-H,CC(=O)N[C]1CCN(S(C)(=O)=O)C1 + hydrogen atom ([H]),4.101
C-H,CC(=O)NC1[CH]N(S(C)(=O)=O)CC1 + hydrogen atom ([H]),4.057
C-H,CC(=O)NC1C[CH]N(S(C)(=O)=O)C1 + hydrogen atom ([H]),4.045
C-C,methyl radical ([CH3]) + CS(=O)(=O)N1CCC(N[C]=O)C1,3.842
C-S,CC(=O)NC1CCN([S](=O)=O)C1 + methyl radical ([CH3]),3.212
N-S,CC(=O)NC1CC[N]C1 + C[S](=O)=O,3.049

## O=C(S)C=CC(O)F

bond,radicals formed,bond dissociation enthalpy (eV)
C-H,O=C(S)[C]=CC(O)F + hydrogen atom ([H]),4.786
C-H,O=C(S)C=[C]C(O)F + hydrogen atom ([H]),4.738
O-H,[O]C(F)C=CC(=O)S + hydrogen atom ([H]),4.609
C-C,[CH]=CC(=O)S + O[CH]F,4.365
C-C,O=[C]S + [CH]=CC(O)F,4.014
C-F,O=C(S)C=C[CH]O + fluorine atom ([F]),3.862
S-H,O=C([S])C=CC(O)F + hydrogen atom ([H]),3.854
C-O,O=C(S)C=C[CH]F + hydroxyl radical ([OH]),3.628
C-H,O=C(S)C=C[C](O)F + hydrogen atom ([H]),3.459
C-S,O=[C]C=CC(O)F + sulfanyl radical ([SH]),3.233

## CC(=O)OCNS(=O)(=O)c1cccc([N+](=O)[O-])c1

bond,radicals formed,bond dissociation enthalpy (eV)
C-H,CC(=O)OCNS(=O)(=O)c1[c]c([N+](=O)[O-])ccc1 + hydrogen atom ([H]),5.068
C-H,CC(=O)OCNS(=O)(=O)c1cc[c]c([N+](=O)[O-])c1 + hydrogen atom ([H]),5.028
C-H,CC(=O)OCNS(=O)(=O)c1[c]ccc([N+](=O)[O-])c1 + hydrogen atom ([H]),5.000
C-H,CC(=O)OCNS(=O)(=O)c1c[c]cc([N+](=O)[O-])c1 + hydrogen atom ([H]),4.959
N-H,CC(=O)OC[N]S(=O)(=O)c1cccc([N+](=O)[O-])c1 + hydrogen atom ([H]),4.557
C-O,acetyl radical (C[C]=O) + [O]CNS(=O)(=O)c1cccc([N+](=O)[O-])c1,4.328
C-H,CC(=O)O[CH]NS(=O)(=O)c1cccc([N+](=O)[O-])c1 + hydrogen atom ([H]),4.302
C-H,[CH2]C(=O)OCNS(=O)(=O)c1cccc([N+](=O)[O-])c1 + hydrogen atom ([H]),4.291
C-C,methyl radical ([CH3]) + O=[C]OCNS(=O)(=O)c1cccc([N+](=O)[O-])c1,4.149
C-N,[CH2]OC(C)=O + [NH]S(=O)(=O)c1cccc([N+](=O)[O-])c1,4.014
C-O,CC([O])=O + [CH2]NS(=O)(=O)c1cccc([N+](=O)[O-])c1,3.779
C-S,CC(=O)OCN[S](=O)=O + O=[N+]([O-])c1c[c]ccc1,3.597
N-S,CC(=O)OC[NH] + O=[N+]([O-])c1cccc([S](=O)=O)c1,3.316
C-N,CC(=O)OCNS(=O)(=O)c1c[c]ccc1 + O=[N+][O-],3.001

## C=CCN=C=O

bond,radicals formed,bond dissociation enthalpy (eV)
C-H,[CH]=CCN=C=O + hydrogen atom ([H]),4.834
C-H,C=[C]CN=C=O + hydrogen atom ([H]),4.729
C-C,vinyl radical ([CH]=C) + [CH2]N=C=O,4.038
C-H,C=C[CH]N=C=O + hydrogen atom ([H]),3.439
C-N,allyl radical ([CH2]C=C) + [N]=C=O,3.278

## COCC(=O)NCCO

bond,radicals formed,bond dissociation enthalpy (eV)
N-H,COCC(=O)[N]CCO + hydrogen atom ([H]),4.835
O-H,COCC(=O)NCC[O] + hydrogen atom ([H]),4.616
C-N,COCC([NH])=O + [CH2]CO,4.421
C-N,COC[C]=O + [NH]CCO,4.321
C-H,[CH2]OCC(=O)NCCO + hydrogen atom ([H]),4.320
C-O,[CH2]CNC(=O)COC + hydroxyl radical ([OH]),4.203
C-H,COCC(=O)N[CH]CO + hydrogen atom ([H]),4.062
C-H,COCC(=O)NC[CH]O + hydrogen atom ([H]),4.026
C-H,CO[CH]C(=O)NCCO + hydrogen atom ([H]),3.866
C-C,[CH2]OC + O=[C]NCCO,3.753
C-O,methoxy radical (C[O]) + [CH2]C(=O)NCCO,3.612
C-C,[CH2]NC(=O)COC + [CH2]O,3.568

## C=CC#CCOC(F)(F)F

bond,radicals formed,bond dissociation enthalpy (eV)
C-C,vinyl radical ([CH]=C) + [C]#CCOC(F)(F)F,6.007
C-F,C=CC#CCO[C](F)F + fluorine atom ([F]),5.535
C-C,[C]#CC=C + [CH2]OC(F)(F)F,5.186
C-H,[CH]=CC#CCOC(F)(F)F + hydrogen atom ([H]),4.897
C-O,C=CC#CC[O] + F[C](F)F,4.507
C-H,C=[C]C#CCOC(F)(F)F + hydrogen atom ([H]),4.373
C-H,C=CC#C[CH]OC(F)(F)F + hydrogen atom ([H]),3.672
C-O,[CH2]C#CC=C + [O]C(F)(F)F,3.462

## Oc1ccc2cc(F)oc2c1

bond,radicals formed,bond dissociation enthalpy (eV)
C-F,Oc1ccc2c[c]oc2c1 + fluorine atom ([F]),5.693
C-H,Oc1ccc2[c]c(F)oc2c1 + hydrogen atom ([H]),5.292
C-H,Oc1[c]c2oc(F)cc2cc1 + hydrogen atom ([H]),5.041
C-H,Oc1[c]cc2cc(F)oc2c1 + hydrogen atom ([H]),4.934
C-H,Oc1c[c]c2cc(F)oc2c1 + hydrogen atom ([H]),4.933
C-O,hydroxyl radical ([OH]) + Fc1cc2cc[c]cc2o1,4.808
O-H,[O]c1ccc2cc(F)oc2c1 + hydrogen atom ([H]),3.630